## Geometry, computed (gas phase, Å, at the energy minimum)

### C=CC[C@@H](F)Cc1cccs1, C9H11FS

22
C9H11FS
H 0.8396 3.2502 1.5656
H -2.4756 -3.5601 0.9574
C 0.2416 2.5800 0.9649
H -0.0381 -0.3464 -2.4314
H 1.8479 -1.3884 -1.2174
H 0.3087 -0.4009 2.0231
C 0.5727 2.2914 -0.2928
C 0.5833 0.2377 -1.7501
C -1.2497 -1.9735 1.8654
C 1.2030 -0.6754 -0.7030
F 1.6254 0.7655 -2.5159
C -0.2265 1.3904 -1.1824
H 1.8291 -0.0795 -0.0387
C -0.1839 -1.1451 1.4150
H -1.6637 -1.9414 2.8611
H -0.6196 1.9590 -2.0278
C -1.6924 -2.8243 0.8948
H -0.6461 2.1593 1.4196
C 0.1684 -1.3808 0.1150
H 1.4667 2.7261 -0.7244
H -1.0772 0.9802 -0.6360
S -0.8135 -2.6241 -0.5618

Rotational constants (GHz): 1.540, 0.646, 0.504

### C=CC[C@@H](F)Cc1ccncc1, C10H12FN

24
C10H12FN
C 0.7532 -0.9662 -0.0881
C 2.3613 -0.3404 1.5802
C 1.6467 -0.0333 0.4280
C 1.3853 -2.3847 1.7438
H 3.0639 0.3739 1.9901
H 1.7856 0.9214 -0.0604
C -1.5278 -0.4277 -0.9555
H -1.3023 0.7280 0.8282
N 2.2440 -1.4922 2.2445
H -0.0386 -2.9457 0.2426
C -1.2985 2.0781 -0.8280
H -0.1693 3.8572 -0.7955
H 0.3215 0.1877 -1.8389
H -2.8565 0.8979 0.0180
H -1.6680 2.2500 -1.8323
F -2.2414 -0.3286 -2.1514
H -1.9337 -1.2893 -0.4218
C -0.4739 2.9634 -0.2704
C 0.6302 -2.1726 0.5979
H -0.0920 2.8198 0.7325
H -0.0406 -1.5323 -1.9911
C -1.7789 0.8341 -0.1477
H 1.3008 -3.3175 2.2861
C -0.0710 -0.6808 -1.3109

Rotational constants (GHz): 1.554, 0.606, 0.482

### C=CC[C@@H](F)c1ccc(Cl)cc1, C10H10ClF

22
C10H10ClF
F 0.9480 2.1628 1.3412
C -2.8889 -0.4017 1.8690
H -3.1933 0.3497 2.5857
H 0.3131 -0.1469 2.2891
C 2.4487 -0.6636 -1.2989
H 3.4664 -1.0205 -1.2462
H -1.3540 -1.2543 0.7362
C -0.1669 0.2614 -1.4813
C 0.5902 0.5557 -0.3514
H -1.1823 0.6280 -1.5578
Cl 2.3446 -1.9059 -3.6935
H 2.4994 0.3312 0.5979
C -0.0167 1.3224 0.7887
C 0.3642 -0.5020 -2.5148
H -0.8218 1.9603 0.4207
C 1.9005 0.0894 -0.2688
C 1.6704 -0.9581 -2.4111
H -0.8946 1.0708 2.7136
C -1.6263 -0.4884 1.4531
C -0.5343 0.4290 1.9095
H -0.2200 -0.7352 -3.3924
H -3.6463 -1.0838 1.5115

Rotational constants (GHz): 1.578, 0.399, 0.347

### C=CC[C@@H](F)c1ccncc1, C9H10FN

21
C9H10FN
C 1.3982 -0.6042 -1.6075
H 2.3850 -0.4085 -1.2162
C 1.2259 -1.4190 -2.7217
C -1.0293 -1.1392 -2.6964
H -0.9597 -0.3983 1.3401
H -1.8711 0.1189 -1.1772
F 1.6672 1.3131 0.3361
N 0.0413 -1.6954 -3.2699
H 0.7527 -0.7358 1.5833
C 0.3701 0.8284 0.2042
H -1.9891 0.6157 3.2571
H -1.0266 1.7841 4.3156
H 0.9313 1.4745 2.9036
H -1.9841 -1.3645 -3.1532
C 0.2765 -0.0337 -1.0214
H -0.2797 1.6990 0.0965
C -0.9651 -0.3098 -1.5856
C 0.0096 0.9511 2.6807
C -1.0572 1.1284 3.4580
H 2.0857 -1.8709 -3.1997
C 0.0184 0.0662 1.4738

Rotational constants (GHz): 2.653, 0.585, 0.511

### C=CCC[C@@H](F)C(C)=O, C7H11FO

20
C7H11FO
H -1.4816 1.5698 0.3743
C 0.6580 -0.1386 0.1271
H -2.2459 -0.3709 -1.8961
O 1.4828 -2.3421 0.1107
C -1.5507 1.5666 -2.2487
C 2.6876 -0.8689 1.5579
H -0.7905 -0.4947 1.6466
H 2.2334 -0.4547 2.4577
C 1.6210 -1.2295 0.5666
C -0.7593 -0.4541 0.5557
C -1.8831 0.5514 -1.4529
H -1.1802 2.4980 -1.8402
H -1.6457 1.4953 -3.3224
H 3.3264 -0.0887 1.1457
C -1.7687 0.5728 0.0391
H -2.7402 0.3474 0.4832
H -0.9971 -1.4509 0.1818
H 0.7221 -0.0381 -0.9575
F 1.0424 1.0830 0.6759
H 3.2693 -1.7531 1.7955

Rotational constants (GHz): 3.011, 0.864, 0.799

### C=CCC[C@@H](F)CC(=O)O, C7H11FO2

21
C7H11FO2
H -2.5896 0.3838 3.1481
C 1.8612 0.0797 -2.2330
H -0.0043 0.1634 -3.2078
H 0.2694 1.4791 -2.0857
H -0.4479 1.1751 0.2947
H -0.1220 -1.4322 -1.2362
C -0.1313 0.1306 0.2408
C -0.3624 -0.3709 -1.1646
C 0.3952 0.4047 -2.2219
H 0.9422 0.0977 0.4382
C -1.5594 0.3149 3.4719
H 3.4598 0.5980 -3.0437
H 0.4021 -0.2488 3.0277
O 2.3954 -0.7877 -1.5919
C -0.6229 -0.1960 2.6746
H -1.9474 -0.6710 1.0778
H -0.5518 -1.7349 1.2056
C -0.8778 -0.6940 1.2870
F -1.7215 -0.2436 -1.4661
H -1.3241 0.6724 4.4637
O 2.5368 0.8801 -3.0794

Rotational constants (GHz): 2.403, 0.570, 0.499